Computed vibrations (gas phase, harmonic):

O[C@H](/C=C/Cc1ccccc1)[C@@H]1CO1, C12H14O2:

Vibrational wavenumbers, cm⁻¹: 27, 29, 55, 66, 123, 177, 197, 222, 269, 291, 337, 410, 412, 416, 477, 502, 591, 629, 640, 696, 712, 763, 776, 817, 835, 860, 871, 928, 943, 955, 986, 987, 1004, 1007, 1007, 1020, 1049, 1055, 1099, 1105, 1161, 1171, 1173, 1194, 1198, 1204, 1233, 1242, 1269, 1305, 1334, 1336, 1362, 1367, 1376, 1415, 1455, 1484, 1488, 1530, 1534, 1633, 1655, 1728, 2974, 3027, 3062, 3126, 3142, 3155, 3170, 3172, 3176, 3186, 3195, 3208, 3226, 3778
Zero-point energy: 146.9 kcal/mol
Entropy at 298.15 K (vibrations below 60 cm^-1 counted as 60): 477.9 J/(mol K)
Rotational constants (GHz): 1.380, 0.321, 0.296

O[C@H](/C=C\Cc1ccccc1)[C@H]1CO1, C12H14O2:

Vibrational wavenumbers, cm⁻¹: 34, 45, 66, 93, 108, 161, 200, 228, 279, 310, 364, 409, 413, 458, 468, 481, 520, 570, 627, 656, 709, 741, 745, 830, 846, 861, 875, 910, 949, 961, 977, 989, 1000, 1006, 1019, 1050, 1076, 1084, 1098, 1105, 1146, 1161, 1173, 1183, 1200, 1214, 1229, 1248, 1278, 1289, 1314, 1317, 1344, 1367, 1382, 1446, 1464, 1484, 1492, 1530, 1533, 1631, 1652, 1711, 3028, 3039, 3078, 3120, 3136, 3155, 3169, 3175, 3178, 3188, 3196, 3208, 3219, 3805
Zero-point energy: 147.0 kcal/mol
Entropy at 298.15 K (vibrations below 60 cm^-1 counted as 60): 473.4 J/(mol K)
Rotational constants (GHz): 1.025, 0.533, 0.425

O[C@H](/C=C\Cc1ccccc1)[C@@H]1CO1, C12H14O2:

Vibrational wavenumbers, cm⁻¹: 30, 42, 54, 90, 107, 167, 193, 262, 272, 317, 363, 409, 449, 474, 483, 497, 538, 628, 639, 668, 708, 728, 751, 820, 845, 860, 864, 913, 951, 955, 988, 991, 995, 1005, 1006, 1019, 1050, 1084, 1098, 1114, 1142, 1163, 1173, 1184, 1200, 1207, 1228, 1244, 1272, 1297, 1322, 1342, 1358, 1365, 1383, 1433, 1458, 1484, 1492, 1528, 1532, 1631, 1652, 1704, 3010, 3040, 3083, 3125, 3157, 3158, 3169, 3174, 3179, 3188, 3196, 3208, 3223, 3762
Zero-point energy: 147.1 kcal/mol
Entropy at 298.15 K (vibrations below 60 cm^-1 counted as 60): 472.2 J/(mol K)
Rotational constants (GHz): 1.003, 0.517, 0.416

COc1nc2ccc(C(F)(F)F)cc2[nH]1, C9H7F3N2O:

Vibrational wavenumbers, cm⁻¹: 12, 57, 116, 134, 145, 194, 207, 247, 282, 324, 353, 387, 430, 433, 453, 530, 550, 582, 593, 672, 678, 713, 738, 773, 775, 843, 868, 882, 944, 969, 1007, 1074, 1083, 1146, 1169, 1190, 1202, 1208, 1232, 1255, 1308, 1318, 1360, 1389, 1463, 1485, 1495, 1506, 1513, 1543, 1616, 1642, 1692, 3067, 3151, 3186, 3205, 3213, 3219, 3686
Zero-point energy: 97.9 kcal/mol
Entropy at 298.15 K (vibrations below 60 cm^-1 counted as 60): 462.4 J/(mol K)
Rotational constants (GHz): 2.013, 0.273, 0.251

CC(C)c1cccc(N(C)C)c1C(C)C, C14H23N:

Vibrational wavenumbers, cm⁻¹: 42, 63, 95, 122, 138, 156, 169, 182, 203, 206, 234, 236, 250, 257, 283, 288, 310, 318, 326, 374, 434, 449, 462, 513, 550, 564, 589, 660, 664, 766, 772, 825, 829, 909, 913, 924, 930, 942, 973, 978, 987, 1001, 1059, 1075, 1090, 1117, 1125, 1146, 1148, 1158, 1181, 1186, 1190, 1216, 1235, 1236, 1281, 1300, 1342, 1360, 1362, 1377, 1400, 1408, 1410, 1421, 1423, 1443, 1468, 1485, 1488, 1492, 1494, 1498, 1500, 1501, 1503, 1509, 1510, 1514, 1516, 1521, 1531, 1627, 1638, 2956, 2963, 3030, 3032, 3033, 3036, 3075, 3077, 3087, 3102, 3104, 3104, 3106, 3111, 3111, 3119, 3127, 3132, 3143, 3159, 3175, 3192, 3210
Zero-point energy: 215.2 kcal/mol
Entropy at 298.15 K (vibrations below 60 cm^-1 counted as 60): 531.9 J/(mol K)
Rotational constants (GHz): 0.864, 0.468, 0.368

O=C(OCCc1nn[nH]n1)c1ccccc1, C10H10N4O2:

Vibrational wavenumbers, cm⁻¹: 19, 25, 28, 57, 106, 115, 168, 200, 283, 344, 349, 394, 410, 443, 481, 522, 591, 624, 670, 693, 699, 722, 735, 758, 820, 838, 868, 883, 959, 989, 1001, 1014, 1017, 1023, 1036, 1049, 1068, 1084, 1099, 1139, 1140, 1175, 1187, 1195, 1234, 1260, 1304, 1311, 1336, 1350, 1364, 1376, 1423, 1477, 1486, 1490, 1498, 1531, 1560, 1633, 1652, 1776, 3072, 3091, 3138, 3157, 3184, 3196, 3205, 3214, 3221, 3663
Zero-point energy: 126.1 kcal/mol
Entropy at 298.15 K (vibrations below 60 cm^-1 counted as 60): 486.9 J/(mol K)
Rotational constants (GHz): 0.985, 0.308, 0.261